Calculated geometry (isolated molecules, Å, at the energy minimum)

NCC(=O)/C=C\C(F)(F)F, C5H6F3NO:

16
C5H6F3NO
F 1.89 -1.75 -2.20
C -0.14 -0.68 -1.79
C 1.04 -1.42 -1.23
C -0.31 1.05 0.07
C -0.61 0.32 1.36
H -0.19 -0.69 1.30
H -0.46 1.94 2.56
H 0.86 1.01 2.57
C -0.71 0.38 -1.22
F 1.72 -0.71 -0.32
F 0.66 -2.56 -0.64
O 0.13 2.18 0.04
H -1.53 0.86 -1.73
N -0.15 0.97 2.56
H -1.69 0.18 1.40
H -0.49 -1.07 -2.73

Rotational constants (GHz): 2.354, 0.829, 0.746

NCC(=O)/C=C/C1CC1, C7H11NO:

20
C7H11NO
C 0.11 -2.33 -0.32
C 0.74 -1.01 -0.27
C 0.06 2.67 0.33
H 1.81 -0.95 -0.46
C 0.12 0.15 -0.01
H -1.79 -1.56 -1.15
C 0.88 1.43 0.01
H -0.42 2.51 1.30
H -0.75 2.73 -0.40
H 1.55 3.84 1.02
H -1.08 -3.66 1.03
C -1.04 -2.66 0.62
N 0.80 3.92 0.35
C -1.31 -2.47 -0.83
H -0.94 0.20 0.20
H 1.25 4.05 -0.54
H 0.78 -3.15 -0.54
H -1.33 -1.87 1.30
H -1.53 -3.35 -1.42
O 2.07 1.49 -0.21

Rotational constants (GHz): 4.802, 0.667, 0.617

NCC(=O)/C=C\C1CC1, C7H11NO:

20
C7H11NO
C 0.85 -0.88 -0.30
C 0.04 -2.95 0.93
C -0.50 2.53 -1.37
H -0.57 -0.85 1.34
H -0.69 2.19 -2.39
C 0.60 0.30 -0.90
H 1.63 -1.50 -0.73
H 1.18 0.56 -1.77
H -1.31 3.80 -0.03
N -1.49 3.51 -0.98
C -0.42 1.29 -0.48
C 0.21 -1.44 0.89
H 0.86 -2.23 2.86
H 0.49 2.99 -1.39
H 2.10 -2.42 1.54
C 1.06 -2.30 1.80
H 0.39 -3.51 0.07
H -0.86 -3.32 1.38
O -1.15 1.16 0.48
H -2.40 3.06 -0.95

Rotational constants (GHz): 5.141, 0.695, 0.647

NCC(=O)/C=C/CF, C5H8FNO:

16
C5H8FNO
C 0.66 -1.31 -0.89
H -0.24 -1.85 -1.18
C 0.53 -0.21 -0.16
H -0.20 1.40 1.94
H -0.31 2.33 0.48
C -0.82 1.56 1.06
H 1.98 -1.93 -2.44
C -0.81 0.28 0.25
O -1.83 -0.30 -0.05
H 2.08 -2.90 -0.97
F 3.02 -1.12 -0.92
H 1.41 0.36 0.14
N -2.12 2.04 1.47
C 1.95 -1.88 -1.35
H -2.60 1.32 1.99
H -2.70 2.19 0.65

Rotational constants (GHz): 5.875, 0.821, 0.730

NCC(=O)/C=C\CF, C5H8FNO:

16
C5H8FNO
F 0.87 3.47 -1.42
H -1.22 2.28 -1.46
H 1.16 2.34 0.22
H -1.48 -1.57 1.31
H -1.94 0.14 -0.64
C -0.51 1.64 -0.94
H 1.61 1.60 -1.31
H -1.01 -2.30 -0.20
N 0.28 -2.69 1.39
H 0.65 -2.21 2.20
C 0.86 2.22 -0.82
H 1.09 -2.88 0.81
C -0.01 -0.48 0.23
O 1.16 -0.20 0.44
C -0.91 0.45 -0.49
C -0.61 -1.79 0.68

Rotational constants (GHz): 6.679, 0.859, 0.772

NCC(=O)/C=C/c1ccc(N)cc1, C10H12N2O:

25
C10H12N2O
C 2.44 2.30 1.48
H 4.41 2.66 1.83
H -1.24 -3.24 -2.30
C 0.27 0.84 0.41
C 1.18 2.90 1.33
H 3.42 4.00 2.01
C -2.16 -1.70 -1.14
N 3.49 3.00 2.06
H 3.56 0.49 1.21
H 1.70 -0.78 0.28
H 1.04 3.92 1.63
C -0.91 -1.14 -0.59
C -2.08 -3.15 -1.60
C 0.13 2.17 0.80
C 2.60 0.97 1.09
H -1.81 -3.76 -0.74
H -3.48 -3.15 -3.05
C 1.54 0.25 0.57
O -3.20 -1.07 -1.22
H -0.04 -1.78 -0.56
C -0.87 0.13 -0.15
N -3.27 -3.68 -2.22
H -0.84 2.65 0.69
H -1.79 0.70 -0.22
H -4.06 -3.52 -1.61

Rotational constants (GHz): 3.324, 0.267, 0.248